Binding of pairs of molecules (computed, isolated molecules, best geometry found, against the relaxed molecules far apart, machine-learned potential, ±0.004 eV)

pair                interaction energy (eV)
CCl with Fc1ccccc1  -0.134